Binding of pairs of molecules (computed, isolated molecules, best geometry found, against the relaxed molecules far apart, machine-learned potential, ±0.1 kcal/mol)

pair: binding energy (kcal/mol)
- N[C@@H](O)CCl with COC: 6.1
- O=[N+]([O-])/C=C/[SiH3] with c1ccncc1: 6.3